Computed positions (nm) and forces (kJ/mol/nm, ±9), distorted molecules. Atoms in the order of the SMILES, hydrogens last

# C=C[C@@H](N/C=C/SC)C1CC1

Energy above the relaxed shape: 868.3 kJ/mol

atom  x (nm)   y (nm)   z (nm)   Fx (kJ/mol/nm)  Fy (kJ/mol/nm)  Fz (kJ/mol/nm)
C1    0.1912   -0.1229  -0.0211  2977            -257            -5659
C2    0.0864   -0.0916  -0.1064  -229            -1508           8227
C3    -0.0538  -0.0843  -0.0099  2871            4090            -5420
N4    -0.1216  0.0415   -0.0586  5620            280             1794
C5    -0.0642  0.1679   -0.0212  7281            -8257           3301
C6    0.0489   0.2051   0.0639   -1995           -6578           -3236
S7    0.0570   0.3548   0.1304   1673            2641            66
C8    0.2165   0.4199   0.0348   -3332           -60             -2675
C9    -0.1363  -0.1966  -0.0316  1294            -1530           -9004
C10   -0.2476  -0.2227  0.0410   -471            -612            5392
C11   -0.1219  -0.3280  0.0275   2729            15663           12439
H12   0.2098   -0.1312  0.0851   -736            -88             -71
H13   0.3021   -0.1462  -0.0956  -2960           809             2584
H14   0.1017   -0.0726  -0.2058  -338            232             -2196
H15   -0.0226  -0.0600  0.0859   707             -316            2066
H16   -0.2125  0.0220   -0.0742  -3557           580             -585
H17   -0.1248  0.2330   -0.0280  -7677           8590            -1562
H18   0.1147   0.1098   0.0839   -630            2313            39
H19   0.2836   0.3330   0.0415   573             1146            634
H20   0.2293   0.5335   0.0626   468             -2591           -489
H21   0.1771   0.4041   -0.0867  1054            986             3243
H22   -0.1546  -0.2200  -0.1648  547             1094            3620
H23   -0.3345  -0.2692  0.0136   -2031           -253            -866
H24   -0.2400  -0.1665  0.1413   -834            -1196           -1330
H25   -0.1342  -0.4006  -0.0143  -2188           -13895          -7877
H26   -0.0678  -0.3143  0.1323   -817            -1282           -2436

# O=C/C=C/c1cccc(-c2ccccc2)c1

Energy above the relaxed shape: 600.6 kJ/mol

atom  x (nm)   y (nm)   z (nm)   Fx (kJ/mol/nm)  Fy (kJ/mol/nm)  Fz (kJ/mol/nm)
O1    -0.0862  -0.2953  -0.4982  -183            363             68
C2    0.0089   -0.2692  -0.4288  688             -851            493
C3    0.0026   -0.1897  -0.2971  -4350           -2043           -2925
C4    0.1157   -0.1781  -0.2355  4143            -1705           -1612
C5    0.1326   -0.1087  -0.1178  3450            1790            5003
C6    0.2707   -0.1023  -0.0425  -2383           -4564           -7872
C7    0.2808   -0.0430  0.0674   -133            3232            4939
C8    0.1646   0.0178   0.1224   11326           2447            7254
C9    0.0571   0.0314   0.0639   -8039           665             543
C10   -0.0564  0.0855   0.1452   -2456           5133            148
C11   -0.0377  0.2264   0.1960   -1877           -791            926
C12   -0.1481  0.2997   0.2623   2753            -5767           -3729
C13   -0.2717  0.2380   0.2591   1927            7301            3854
C14   -0.2913  0.1293   0.2020   -5497           -10941          -3104
C15   -0.1987  0.0450   0.1450   5958            1830            -126
C16   0.0355   -0.0386  -0.0486  -3242           -1364           -4162
H17   0.1109   -0.3215  -0.4587  -1181           1259            793
H18   -0.1094  -0.1719  -0.2591  2795            84              -825
H19   0.2160   -0.2309  -0.2874  -2655           1564            1327
H20   0.3557   -0.1615  -0.0812  -575            515             -279
H21   0.3759   -0.0278  0.1147   131             -268            394
H22   0.2047   0.0837   0.2219   -1969           -1825           -2285
H23   0.0583   0.2774   0.1884   -116            -335            -31
H24   -0.1365  0.3918   0.2961   666             3709            1511
H25   -0.3405  0.2933   0.3154   -1599           267             359
H26   -0.3968  0.0631   0.2105   2248            2402            -185
H27   -0.1937  -0.0462  0.0957   -1867           -1774           -533
H28   -0.0750  -0.0320  -0.0837  2038            -334            59

# C=C(C)CCF

Energy above the relaxed shape: 263.7 kJ/mol

atom  x (nm)   y (nm)   z (nm)   Fx (kJ/mol/nm)  Fy (kJ/mol/nm)  Fz (kJ/mol/nm)
C1    -0.0553  0.1178   0.1040   -8424           -3124           -4992
C2    -0.0613  0.0196   0.0058   4711            1920            3264
C3    -0.1762  -0.0293  -0.0540  -3168           -2756           -2890
C4    0.0712   -0.0535  -0.0360  -5533           -826            -1704
C5    0.1844   -0.0060  0.0341   2646            899             -11697
F6    0.2921   -0.0779  -0.0385  -89             -3              1367
H7    -0.1585  0.1667   0.1207   2002            -492            264
H8    0.0262   0.1471   0.1418   5652            2299            2952
H9    -0.2663  0.0136   -0.0271  -1611           1447            1227
H10   -0.1882  -0.0156  -0.1663  919             -589            973
H11   -0.1981  -0.1368  -0.0262  666             761             -682
H12   0.0560   -0.1595  -0.0183  -93             -300            269
H13   0.0595   -0.0500  -0.1516  1378            408             1715
H14   0.2070   0.0878   -0.0094  86              1599            816
H15   0.1949   -0.0171  0.1242   859             -1242           9118